**Heats of reaction (calculated, isolated molecules, 298.15 K, ±0.7 kcal/mol)**

{"reaction": "O=S(=O)(c1nccc(Cl)n1)c1cc(B(O)O)co1 + hydrogen chloride (Cl) = O=S(=O)(c1ncccn1)c1cc(B(O)O)co1 + chlorine (ClCl)", "type": "reverse of the chlorination of the aromatic ring", "delta_h_kcal_per_mol": 29.6}
{"reaction": "O=[N+]([O-])c1c(B(O)O)coc1S(=O)(=O)c1ncccn1 + water (O) = O=S(=O)(c1ncccn1)c1cc(B(O)O)co1 + nitric acid (O[N+](=O)[O-])", "type": "reverse of the nitration of the aromatic ring with nitric acid", "delta_h_kcal_per_mol": 25.5}
{"reaction": "COc1ccc(C(Cl)c2ccccc2)nn1 + hydrogen chloride (Cl) = COc1ccc(Cc2ccccc2)nn1 + chlorine (ClCl)", "type": "reverse of the chlorination of a saturated carbon", "delta_h_kcal_per_mol": 27.8}
{"reaction": "COc1ccc(Cc2cccc(Cl)c2)nn1 + hydrogen chloride (Cl) = COc1ccc(Cc2ccccc2)nn1 + chlorine (ClCl)", "type": "reverse of the chlorination of the aromatic ring", "delta_h_kcal_per_mol": 29.5}
{"reaction": "CC(=O)OC(CCl)OC(F)(F)F + hydrogen chloride (Cl) = CC(=O)OC(C)OC(F)(F)F + chlorine (ClCl)", "type": "reverse of the chlorination of a saturated carbon", "delta_h_kcal_per_mol": 25.3}
{"reaction": "CC(OC(=O)CCl)OC(F)(F)F + hydrogen chloride (Cl) = CC(=O)OC(C)OC(F)(F)F + chlorine (ClCl)", "type": "reverse of the chlorination of a saturated carbon", "delta_h_kcal_per_mol": 22.4}
{"reaction": "CSC(O)COP(=O)(O)O = CSC=COP(=O)(O)O + water (O)", "type": "reverse of the addition of water to the C=C bond", "delta_h_kcal_per_mol": 14.7}
{"reaction": "CSCCOP(=O)(O)O = CSC=COP(=O)(O)O + hydrogen ([H][H])", "type": "reverse of the hydrogenation of the C=C bond", "delta_h_kcal_per_mol": 33.2}
{"reaction": "NC1COC(C(F)(F)F)C1 + hydrogen bromide (Br) = FC(F)(F)C1CC(Br)CO1 + ammonia (N)", "type": "reverse of the exchange of bromine for amino", "delta_h_kcal_per_mol": -3.5}
{"reaction": "FC(F)(F)C1CC(Cl)CO1 + hydrogen bromide (Br) = FC(F)(F)C1CC(Br)CO1 + hydrogen chloride (Cl)", "type": "reverse of the exchange of bromine for chlorine", "delta_h_kcal_per_mol": -1.8}
{"reaction": "CC(=O)OCS(C)(=O)=O + O=[N+]([O-])CO = CS(=O)(=O)COC(=O)C(O)[N+](=O)[O-] + methane (C)", "type": "reverse of the exchange of groups with methane", "delta_h_kcal_per_mol": 1.2}
{"reaction": "CS(=O)(=O)C(Cl)OC(=O)C(O)[N+](=O)[O-] + hydrogen chloride (Cl) = CS(=O)(=O)COC(=O)C(O)[N+](=O)[O-] + chlorine (ClCl)", "type": "reverse of the chlorination of a saturated carbon", "delta_h_kcal_per_mol": 24.5}
{"reaction": "C[Si](C)(C)CNC[N+](=O)[O-] = C[Si](C)(C)CN=C[N+](=O)[O-] + hydrogen ([H][H])", "type": "reverse of the hydrogenation of the C=N bond", "delta_h_kcal_per_mol": 27.3}
{"reaction": "C[Si](C)(CCl)CN=C[N+](=O)[O-] + hydrogen chloride (Cl) = C[Si](C)(C)CN=C[N+](=O)[O-] + chlorine (ClCl)", "type": "reverse of the chlorination of a saturated carbon", "delta_h_kcal_per_mol": 26.0}
{"reaction": "ethane (CC) + CC(C)NC(N)=S = CC(C)(C)NC(N)=S + methane (C)", "type": "reverse of the exchange of groups with methane", "delta_h_kcal_per_mol": -2.7}
{"reaction": "CC(C)(CCl)NC(N)=S + hydrogen chloride (Cl) = CC(C)(C)NC(N)=S + chlorine (ClCl)", "type": "reverse of the chlorination of a saturated carbon", "delta_h_kcal_per_mol": 29.1}